## Calculated tautomeric equilibria (isolated molecules, 298.15 K, ±1.5 to 4 kJ/mol)

tautomer A	tautomer B	ΔH (A to B) (kJ/mol)	ΔG (A to B) (kJ/mol)
CC(=O)Nc1cccc2ccc3c(c12)NC(CN)CC3	C=C(O)Nc1cccc2ccc3c(c12)NC(CN)CC3	109	108
CC(=O)Nc1cccc2ccc3c(c12)NC(CN)CC3	CC(O)=Nc1cccc2ccc3c(c12)NC(CN)CC3	28	28
COCC(=O)CC(=O)OC	COCC(=O)C=C(O)OC	31	35
COCC(=O)CC(=O)OC	COC=C(O)CC(=O)OC	34	33
COCC(=O)CC(=O)OC	COC=C(O)C=C(O)OC	113	113
COCC(=O)CC(=O)OC	COCC(O)=CC(=O)OC	-6	-4
NC(=O)C1CCCCC1Cl	NC(O)=C1CCCCC1Cl	97	96
NC(=O)C1CCCCC1Cl	N=C(O)C1CCCCC1Cl	51	52
Nc1cnc(Br)cn1	N=c1cnc(Br)c[nH]1	69	68